**Calculated geometry (isolated molecules, Å, at the energy minimum)**

29
C12H13NO3
C 1.1726 0.0962 -0.8201
H 0.0550 1.3214 -4.9794
H 3.1169 0.7079 -1.4891
H 0.3125 -0.4150 -5.0760
C 0.0128 0.3946 -4.4135
H -1.5883 -0.8083 3.8862
H -1.0068 0.2200 -4.0776
N 0.5096 0.1408 -2.0583
H -1.3981 1.0977 1.4816
O -3.9754 -0.7954 2.0955
H -4.5426 -1.3053 1.5033
O -2.9356 -0.4588 0.1438
H 4.1137 0.5411 0.7699
C -2.9918 -0.2806 1.3350
C 0.3983 -0.2955 0.2738
C 2.5198 0.4085 -0.6452
H -2.5571 1.1507 2.8264
O 2.1671 0.8105 -3.4774
C -1.9973 0.4961 2.1582
C -1.1347 -0.4221 2.9827
C 3.0668 0.3094 0.6319
H 0.6466 -1.3683 3.4556
H 2.7456 -0.1480 2.7045
C 0.9424 -0.3680 1.5527
H -0.4653 -0.1031 -2.0252
C 1.0135 0.4791 -3.2851
H -0.6357 -0.5653 0.1076
C 0.1343 -0.7614 2.7175
C 2.3012 -0.0789 1.7208

Structure: CC(=O)Nc1cccc(/C=C\CC(=O)O)c1